# Proton affinities, calculated (gas phase, 298.15 K, ±2 kJ/mol)

## Cc1ccc2c(N)c[nH]c2c1

| ion formed | atom | proton affinity (kJ/mol) |
| --- | --- | --- |
| Cc1ccc2c([NH3+])c[nH]c2c1 | N | 912.6 |

## Cc1ccc2c(O)c[nH]c2c1

| ion formed | atom | proton affinity (kJ/mol) |
| --- | --- | --- |
| Cc1ccc2c([OH2+])c[nH]c2c1 | O | 772.8 |

## Cc1ccc2c(S)c[nH]c2c1

| ion formed | atom | proton affinity (kJ/mol) |
| --- | --- | --- |
| Cc1ccc2c([SH2+])c[nH]c2c1 | S | 815.4 |